## Computed bond dissociation enthalpies (gas phase, 298.15 K, ±0.02 eV)

### C=CC(CC(=O)O)CC(C=C)Cc1ccccc1

bond: radicals formed, bond dissociation enthalpy (eV)
C-H: C=CC(CC(=O)O)CC(C=C)Cc1cc[c]cc1 + hydrogen atom ([H]), 4.891
C-H: C=CC(CC(=O)O)CC(C=C)Cc1[c]cccc1 + hydrogen atom ([H]), 4.881
C-H: C=CC(CC(=O)O)CC(C=C)Cc1c[c]ccc1 + hydrogen atom ([H]), 4.874
C-H: [CH]=CC(CC(=O)O)CC(C=C)Cc1ccccc1 + hydrogen atom ([H]), 4.823
C-H: [CH]=CC(Cc1ccccc1)CC(C=C)CC(=O)O + hydrogen atom ([H]), 4.822
O-H: C=CC(CC([O])=O)CC(C=C)Cc1ccccc1 + hydrogen atom ([H]), 4.753
C-O: C=CC(C[C]=O)CC(C=C)Cc1ccccc1 + hydroxyl radical ([OH]), 4.723
C-H: C=[C]C(CC(=O)O)CC(C=C)Cc1ccccc1 + hydrogen atom ([H]), 4.688
C-H: C=[C]C(Cc1ccccc1)CC(C=C)CC(=O)O + hydrogen atom ([H]), 4.669
C-C: [CH2]C(C=C)CC(C=C)CC(=O)O + phenyl radical ([c]1ccccc1), 4.468
C-H: C=CC([CH]C(C=C)Cc1ccccc1)CC(=O)O + hydrogen atom ([H]), 4.325
C-C: vinyl radical ([CH]=C) + C=CC(C[CH]CC(=O)O)Cc1ccccc1, 4.303
C-C: C=CC(C[CH]Cc1ccccc1)CC(=O)O + vinyl radical ([CH]=C), 4.260
C-H: C=CC([CH]C(=O)O)CC(C=C)Cc1ccccc1 + hydrogen atom ([H]), 4.096
C-C: [CH2]C(C=C)CC(C=C)Cc1ccccc1 + O=[C]O, 4.056
C-H: C=CC([CH]c1ccccc1)CC(C=C)CC(=O)O + hydrogen atom ([H]), 3.870
C-H: C=C[C](CC(=O)O)CC(C=C)Cc1ccccc1 + hydrogen atom ([H]), 3.649
C-H: C=C[C](Cc1ccccc1)CC(C=C)CC(=O)O + hydrogen atom ([H]), 3.637
C-C: [CH2]C(C=C)CC(=O)O + C=C[CH]Cc1ccccc1, 3.292
C-C: C=C[CH]CC(=O)O + [CH2]C(C=C)Cc1ccccc1, 3.260
C-C: C=C[CH]CC(C=C)Cc1ccccc1 + [CH2]C(=O)O, 3.065
C-C: C=C[CH]CC(C=C)CC(=O)O + benzyl radical ([CH2]c1ccccc1), 2.733

### C#CCC(=O)OCBr

C-H: [C]#CCC(=O)OCBr + hydrogen atom ([H]), 5.807
C-C: [C]#C + [CH2]C(=O)OCBr, 5.115
C-H: C#CCC(=O)O[CH]Br + hydrogen atom ([H]), 4.309
C-O: C#CC[C]=O + [O]CBr, 4.153
C-H: C#C[CH]C(=O)OCBr + hydrogen atom ([H]), 3.780
C-O: C#CCC([O])=O + [CH2]Br, 3.749
C-C: C#C[CH2] + O=[C]OCBr, 3.490
C-Br: C#CCC(=O)O[CH2] + bromine atom ([Br]), 2.939

### CC(=O)Nc1cccc(C(=O)CS)c1

C-H: CC(=O)Nc1[c]ccc(C(=O)CS)c1 + hydrogen atom ([H]), 4.914
C-H: CC(=O)Nc1c[c]cc(C(=O)CS)c1 + hydrogen atom ([H]), 4.904
C-H: CC(=O)Nc1cc[c]c(C(=O)CS)c1 + hydrogen atom ([H]), 4.875
C-H: CC(=O)Nc1[c]c(C(=O)CS)ccc1 + hydrogen atom ([H]), 4.835
C-N: CC([NH])=O + O=C(CS)c1c[c]ccc1, 4.786
C-C: CC(=O)Nc1c[c]ccc1 + O=[C]CS, 4.268
C-H: [CH2]C(=O)Nc1cccc(C(=O)CS)c1 + hydrogen atom ([H]), 4.246
N-H: CC(=O)[N]c1cccc(C(=O)CS)c1 + hydrogen atom ([H]), 4.205
C-C: methyl radical ([CH3]) + O=[C]Nc1cccc(C(=O)CS)c1, 3.833
S-H: CC(=O)Nc1cccc(C(=O)C[S])c1 + hydrogen atom ([H]), 3.797
C-N: acetyl radical (C[C]=O) + [NH]c1cccc(C(=O)CS)c1, 3.644
C-H: CC(=O)Nc1cccc(C(=O)[CH]S)c1 + hydrogen atom ([H]), 3.508
C-C: CC(=O)Nc1cccc([C]=O)c1 + [CH2]S, 3.352
C-S: [CH2]C(=O)c1cccc(NC(C)=O)c1 + sulfanyl radical ([SH]), 2.947

### CSC1CN1

C-H: CSC1[CH]N1 + hydrogen atom ([H]), 4.536
C-H: CS[C]1CN1 + hydrogen atom ([H]), 4.339
N-H: CSC1C[N]1 + hydrogen atom ([H]), 4.110
C-H: [CH2]SC1CN1 + hydrogen atom ([H]), 4.101
C-S: C[S] + [CH]1CN1, 3.467
C-S: methyl radical ([CH3]) + [S]C1CN1, 3.060

### CSC(C)(C)C

C-H: [CH2]C(C)(C)SC + hydrogen atom ([H]), 4.356
C-H: [CH2]SC(C)(C)C + hydrogen atom ([H]), 4.047
C-C: CS[C](C)C + methyl radical ([CH3]), 3.585
C-S: methyl radical ([CH3]) + CC(C)(C)[S], 3.194
C-S: C[S] + tert-butyl radical (C[C](C)C), 3.056

### Cc1ccc(CC(=O)ON=CC(N)=O)cc1

N-H: Cc1ccc(CC(=O)ON=CC([NH])=O)cc1 + hydrogen atom ([H]), 5.048
C-H: Cc1c[c]c(CC(=O)ON=CC(N)=O)cc1 + hydrogen atom ([H]), 4.893
C-H: Cc1[c]cc(CC(=O)ON=CC(N)=O)cc1 + hydrogen atom ([H]), 4.886
C-H: Cc1ccc(CC(=O)ON=[C]C(N)=O)cc1 + hydrogen atom ([H]), 4.716
C-N: Cc1ccc(CC(=O)ON=C[C]=O)cc1 + amino radical ([NH2]), 4.503
C-C: methyl radical ([CH3]) + NC(=O)C=NOC(=O)Cc1cc[c]cc1, 4.494
C-C: Cc1cc[c]cc1 + [CH2]C(=O)ON=CC(N)=O, 4.280
C-C: [CH]=NOC(=O)Cc1ccc(C)cc1 + N[C]=O, 4.076
C-H: [CH2]c1ccc(CC(=O)ON=CC(N)=O)cc1 + hydrogen atom ([H]), 3.884
C-H: Cc1ccc([CH]C(=O)ON=CC(N)=O)cc1 + hydrogen atom ([H]), 3.607
C-C: [CH2]c1ccc(C)cc1 + NC(=O)C=NO[C]=O, 3.474
C-O: Cc1ccc(C[C]=O)cc1 + NC(=O)C=N[O], 3.119
N-O: Cc1ccc(CC([O])=O)cc1 + [N]=CC(N)=O, 2.225

### CC(=O)OC1=CCC1

C-H: CC(=O)OC1=[C]CC1 + hydrogen atom ([H]), 4.993
C-O: CC([O])=O + [C]1=CCC1, 4.478
C-H: [CH2]C(=O)OC1=CCC1 + hydrogen atom ([H]), 4.253
C-C: methyl radical ([CH3]) + O=[C]OC1=CCC1, 4.087
C-H: CC(=O)OC1=C[CH]C1 + hydrogen atom ([H]), 4.022
C-H: CC(=O)OC1=CC[CH]1 + hydrogen atom ([H]), 4.001
C-O: acetyl radical (C[C]=O) + [O]C1=CCC1, 2.966

### COc1cccc(C(=O)NCN(C)C)c1

C-H: COc1[c]ccc(C(=O)NCN(C)C)c1 + hydrogen atom ([H]), 4.983
C-H: COc1c[c]cc(C(=O)NCN(C)C)c1 + hydrogen atom ([H]), 4.891
C-H: COc1[c]c(C(=O)NCN(C)C)ccc1 + hydrogen atom ([H]), 4.843
C-H: COc1cc[c]c(C(=O)NCN(C)C)c1 + hydrogen atom ([H]), 4.841
N-H: COc1cccc(C(=O)[N]CN(C)C)c1 + hydrogen atom ([H]), 4.605
C-O: methoxy radical (C[O]) + CN(C)CNC(=O)c1c[c]ccc1, 4.452
C-C: COc1c[c]ccc1 + CN(C)CN[C]=O, 4.383
C-H: [CH2]Oc1cccc(C(=O)NCN(C)C)c1 + hydrogen atom ([H]), 4.256
C-N: COc1cccc([C]=O)c1 + CN(C)C[NH], 4.204
C-H: COc1cccc(C(=O)N[CH]N(C)C)c1 + hydrogen atom ([H]), 4.011
C-H: [CH2]N(C)CNC(=O)c1cccc(OC)c1 + hydrogen atom ([H]), 3.990
C-N: COc1cccc(C([NH])=O)c1 + [CH2]N(C)C, 3.865
C-N: C[N]CNC(=O)c1cccc(OC)c1 + methyl radical ([CH3]), 3.453
C-N: [CH2]NC(=O)c1cccc(OC)c1 + C[N]C, 3.271
C-O: methyl radical ([CH3]) + CN(C)CNC(=O)c1cccc([O])c1, 2.864